## Vibrations, calculated (gas phase, harmonic)

### CON1CCO[C@H](C(C)(C)C)C1, C9H19NO2

Frequencies (harmonic, cm-1): 12, 48, 106, 142, 168, 211, 225, 249, 261, 282, 287, 308, 328, 354, 394, 395, 438, 461, 500, 518, 571, 599, 791, 839, 874, 921, 951, 955, 962, 968, 985, 1004, 1034, 1069, 1090, 1096, 1120, 1147, 1150, 1183, 1210, 1219, 1232, 1248, 1275, 1302, 1308, 1314, 1332, 1377, 1383, 1400, 1401, 1408, 1417, 1431, 1465, 1486, 1487, 1492, 1494, 1497, 1500, 1509, 1511, 1515, 1517, 1530, 2964, 2996, 3008, 3009, 3020, 3027, 3030, 3036, 3090, 3095, 3097, 3102, 3103, 3109, 3115, 3117, 3126, 3133, 3134
Zero-point energy: 7.598 eV
Entropy at 298.15 K (vibrations below 60 cm^-1 counted as 60): 469.0 J/(mol K)
Rotational constants (GHz): 1.606, 0.576, 0.485

### CON1CCO[C@H](C(C)C)C1, C8H17NO2

Frequencies (harmonic, cm-1): 12, 54, 109, 144, 164, 207, 226, 239, 281, 305, 328, 370, 400, 438, 446, 470, 511, 550, 611, 837, 850, 890, 926, 935, 969, 975, 985, 1005, 1071, 1094, 1110, 1135, 1150, 1167, 1183, 1189, 1209, 1212, 1225, 1252, 1288, 1306, 1322, 1346, 1358, 1378, 1387, 1404, 1416, 1417, 1424, 1465, 1487, 1492, 1496, 1499, 1501, 1508, 1513, 1517, 1524, 2962, 2987, 2998, 3008, 3022, 3029, 3031, 3036, 3091, 3096, 3100, 3107, 3109, 3116, 3124, 3135, 3142
Zero-point energy: 6.842 eV
Entropy at 298.15 K (vibrations below 60 cm^-1 counted as 60): 448.5 J/(mol K)
Rotational constants (GHz): 1.908, 0.673, 0.528

### CON1CCO[C@H](F)C1, C5H10FNO2

Frequencies (harmonic, cm-1): 25, 109, 158, 202, 252, 329, 364, 380, 448, 501, 539, 575, 754, 830, 866, 908, 955, 980, 1060, 1065, 1092, 1104, 1148, 1183, 1190, 1222, 1233, 1251, 1305, 1314, 1366, 1383, 1395, 1406, 1434, 1466, 1487, 1492, 1507, 1511, 1517, 2997, 3002, 3027, 3065, 3098, 3103, 3111, 3118, 3139, 3141
Zero-point energy: 4.346 eV
Entropy at 298.15 K (vibrations below 60 cm^-1 counted as 60): 382.1 J/(mol K)
Rotational constants (GHz): 2.943, 1.177, 0.989

### CON1CCOCC1, C5H11NO2

Frequencies (harmonic, cm-1): 21, 136, 205, 261, 292, 380, 389, 442, 498, 508, 612, 819, 868, 882, 930, 973, 1042, 1084, 1097, 1103, 1156, 1162, 1183, 1214, 1223, 1230, 1303, 1305, 1337, 1356, 1391, 1393, 1423, 1465, 1488, 1493, 1496, 1504, 1512, 1517, 3000, 3002, 3010, 3011, 3022, 3091, 3096, 3098, 3120, 3121, 3135
Zero-point energy: 4.550 eV
Entropy at 298.15 K (vibrations below 60 cm^-1 counted as 60): 363.9 J/(mol K)
Rotational constants (GHz): 4.508, 1.406, 1.181